Distorted molecules: calculated positions (Å), displacements from the relaxed shape (Å), forces (kJ/mol/Å, ±0.9) and work on the way back, half of force times distance (kJ/mol); atoms in the order of the SMILES, hydrogens last

# Nc1ccc(/C(CC(F)(F)F)=N\O)cc1

atom x y z dx dy dz Fx Fy Fz work
N1 -0.203 1.451 -3.875 0.024 -0.031 -0.117 243.5 77.5 311.4 16.5
C2 -0.088 0.875 -2.558 -0.031 -0.054 -0.064 314.7 276.3 247.3 20.3
C3 0.844 1.549 -1.589 -0.020 0.073 0.007 -180.2 -299.7 -146.1 9.6
C4 1.131 0.873 -0.351 0.046 -0.015 0.012 -180.3 14.3 -258.6 5.8
C5 0.464 -0.262 0.044 0.080 -0.005 0.021 -188.4 -22.1 -57.5 8.1
C6 0.639 -0.925 1.464 0.065 -0.048 0.116 -774.2 321.5 -747.3 76.2
C7 -0.556 -1.340 2.156 0.059 0.000 0.011 -334.6 -121.3 -51.8 10.2
C8 -1.487 -0.234 2.650 -0.020 -0.026 -0.015 146.6 -48.4 178.6 2.2
F9 -2.457 -0.670 3.488 -0.024 0.011 0.024 15.9 -40.2 -78.1 1.3
F10 -0.789 0.633 3.371 -0.035 -0.034 -0.007 94.9 51.2 99.4 2.9
F11 -2.000 0.484 1.724 0.068 0.008 0.038 -156.6 57.4 -208.6 9.1
N12 1.683 -1.135 1.922 -0.006 -0.040 -0.026 837.3 -195.7 536.9 5.6
O13 2.778 -0.673 1.247 -0.022 0.022 0.046 -266.1 111.8 -309.9 3.0
C14 -0.551 -0.660 -0.925 -0.004 0.130 -0.053 34.1 -783.7 1047.7 78.8
C15 -0.772 -0.257 -2.061 -0.014 -0.039 0.055 -82.6 547.8 -1040.0 38.7
H16 -1.098 1.271 -4.164 0.017 -0.015 0.025 -251.9 -4.5 -130.5 3.7
H17 -0.034 2.468 -3.693 -0.051 0.013 0.135 -47.3 -123.7 -90.1 5.7
H18 1.362 2.413 -1.971 -0.052 0.047 -0.097 27.2 16.0 38.5 2.2
H19 1.847 1.195 0.277 0.044 -0.130 -0.036 223.6 152.2 169.7 8.0
H20 -1.202 -1.985 1.510 0.067 -0.004 -0.045 43.9 59.3 5.2 -1.2
H21 -0.358 -2.001 2.946 -0.096 -0.101 -0.062 59.0 -42.6 134.9 4.9
H22 3.436 -0.907 1.798 -0.089 0.070 0.035 339.2 -115.6 260.2 14.6
H23 -1.166 -1.689 -0.721 -0.053 -0.017 -0.115 136.2 237.1 18.8 6.7
H24 -1.450 -0.534 -2.858 0.021 0.126 -0.058 -54.0 -124.7 69.5 10.4

Sum of the work: 343.2 kJ/mol. Energy above the relaxed shape: 332.3 kJ/mol

# C#CCCC(=O)/N=C/c1ccc(N)cc1

atom x y z dx dy dz Fx Fy Fz work
C1 2.771 1.268 5.779 -0.119 0.023 0.001 -42.3 145.3 -175.8 -4.1
C2 2.261 1.855 4.808 0.001 0.182 -0.036 463.3 -473.3 752.3 56.4
C3 1.592 2.167 3.724 0.093 0.008 0.028 -364.2 -118.4 -484.3 24.2
C4 1.296 1.121 2.605 -0.128 0.007 0.016 458.5 -75.6 -114.7 30.5
C5 0.464 1.667 1.371 -0.147 0.082 -0.042 698.4 -1151.5 234.1 103.5
O6 0.011 2.671 1.389 -0.114 -0.022 0.050 -467.0 899.3 -113.8 -13.9
N7 0.536 0.517 0.307 0.020 -0.104 -0.079 -238.8 436.2 150.0 31.0
C8 -0.661 0.651 -0.213 -0.052 0.075 0.011 146.9 -296.0 -73.9 15.3
C9 -0.891 -0.321 -1.283 -0.021 -0.005 0.058 -81.9 -34.4 -136.5 3.0
C10 0.165 -1.261 -1.872 0.055 -0.075 -0.038 -491.4 585.6 456.0 44.1
C11 -0.170 -1.990 -2.817 -0.008 0.025 0.086 80.8 -666.8 -735.4 40.3
C12 -1.488 -1.983 -3.458 -0.063 0.018 0.056 676.8 -187.1 67.7 21.1
N13 -1.677 -2.733 -4.498 0.032 0.144 0.050 535.4 -542.7 -170.6 34.8
C14 -2.359 -1.177 -3.044 0.048 -0.041 -0.021 -473.0 515.3 414.3 26.3
C15 -2.129 -0.310 -1.887 -0.002 -0.003 0.061 49.0 -98.0 -125.3 3.7
H16 3.422 0.915 6.561 -0.023 0.037 -0.045 -44.9 18.3 -27.5 -1.5
H17 2.003 3.019 3.383 0.050 -0.050 0.075 102.3 288.1 -199.7 12.1
H18 0.641 2.382 4.021 0.150 -0.050 0.009 -277.4 128.7 90.6 23.6
H19 2.508 0.877 2.146 0.091 0.024 -0.079 -349.9 37.0 87.9 18.9
H20 0.981 0.126 3.011 -0.006 -0.057 0.056 0.9 95.2 -43.1 3.9
H21 -1.498 1.266 0.192 -0.066 0.041 0.105 75.4 -15.6 -58.8 5.9
H22 0.987 -1.189 -1.378 -0.095 0.006 -0.015 519.5 -1.9 237.1 26.5
H23 0.744 -2.777 -3.354 0.146 -0.088 -0.079 -284.1 222.1 155.0 36.6
H24 -2.367 -2.544 -5.059 0.108 0.070 0.084 -453.7 118.3 -339.2 34.6
H25 -0.906 -3.285 -5.025 0.009 -0.067 0.036 -165.8 160.3 186.8 2.8
H26 -3.320 -1.208 -3.499 0.065 -0.088 -0.014 -72.8 32.3 -23.1 3.6
H27 -2.891 0.385 -1.546 0.001 0.022 0.031 0.0 -20.5 -10.0 0.4

Sum of the work: 583.7 kJ/mol. Energy above the relaxed shape: 577.5 kJ/mol

# COC/C=C(\C)C#N

atom x y z dx dy dz Fx Fy Fz work
C1 2.066 0.319 -1.127 0.000 0.000 0.000 0.9 2.0 -0.1 0.0
O2 2.168 0.608 0.252 0.000 0.000 0.000 4.4 -1.2 -5.0 0.0
C3 1.119 0.021 0.996 0.000 0.000 0.000 -37.6 -1.2 -17.0 0.0
C4 -0.182 0.720 0.749 0.000 0.000 0.000 -402.5 -208.5 -151.5 0.0
C5 -1.658 0.003 0.156 -0.340 -0.166 -0.138 1128.8 877.5 515.6 300.3
C6 -1.552 -1.269 -0.071 0.000 0.000 0.000 -201.6 -766.5 -212.4 0.0
C7 -2.461 1.028 0.127 0.000 0.000 0.000 -368.8 110.5 -87.8 0.0
N8 -3.401 1.688 -0.025 0.000 0.000 0.000 -73.9 137.0 5.7 0.0
H9 1.145 0.720 -1.558 0.000 0.000 0.000 -0.1 0.2 1.4 0.0
H10 2.096 -0.761 -1.301 0.000 0.000 0.000 0.6 -1.2 -0.1 0.0
H11 2.920 0.783 -1.612 0.000 0.000 0.000 0.3 -0.1 -0.4 0.0
H12 1.055 -1.049 0.781 0.000 0.000 0.000 1.6 -9.7 -0.7 0.0
H13 1.397 0.139 2.042 0.000 0.000 0.000 -1.2 0.3 4.2 0.0
H14 -0.176 1.785 0.951 0.000 0.000 0.000 -34.3 3.6 -13.7 0.0
H15 -0.641 -1.854 -0.005 0.000 0.000 0.000 22.9 68.4 18.6 0.0
H16 -1.939 -1.337 -1.086 0.000 0.000 0.000 -20.9 -113.3 -37.6 0.0
H17 -2.297 -1.711 0.591 0.000 0.000 0.000 -18.7 -97.7 -19.2 0.0

Sum of the work: 300.3 kJ/mol. Energy above the relaxed shape: 381.8 kJ/mol